## Computed isomers (isolated molecules, 298.15 K)

### C7H7FO2 (±0.8 kJ/mol)

isomer	relative enthalpy (kJ/mol)
C#CCC(=O)/C=C/[C@@H](O)F	0
C#CCC(=O)/C=C\[C@@H](O)F	2

### C13H17F2N5O2 (±4 kJ/mol)

isomer	relative enthalpy (kJ/mol)
CC(=O)N[C@@H]1CC[C@H]2CN(C(F)F)c3nncnc3[C@H]2OC1	0
CN[C@@]1(NC(=O)c2nccnn2)[C@H](/C=C/C(F)F)[C@H](O)[C@@H]1C	149

### C8H7ClO3 (±0.9 kJ/mol)

isomer	relative enthalpy (kJ/mol)
O=C1OC[C@@H](Cl)[C@@H]1c1ccco1	0
O=C1OC[C@@H](Cl)[C@H]1c1ccco1	1

### C8H15OP (±0.8 kJ/mol)

isomer	relative enthalpy (kJ/mol)
CC(=O)[C@@H]1CC[C@H]1P(C)C	0
CC(=O)[C@@H]1CC[C@@H]1P(C)C	6